**Proton affinities (calculated, isolated molecules, 298.15 K, from a machine-learned potential, ±0.5 kcal/mol)**

C#Cc1cc(C)oc1C(=O)O:

| ion formed | atom | proton affinity (kcal/mol) |
| --- | --- | --- |
| C#Cc1cc(C)oc1C(O)=[OH+] | O | 207.2 |
| C#Cc1cc(C)oc1C(=O)[OH2+] | O | 183.0 |

COP(OC)OC:

| ion formed | atom | proton affinity (kcal/mol) |
| --- | --- | --- |
| CO[PH+](OC)OC | P | 223.1 |
| COP(OC)[OH+]C | O | 197.8 |